**Electron affinities of radicals, calculated (gas phase, 298.15 K, from a machine-learned potential, ±2 kJ/mol)**

radical: anion | electron affinity (kJ/mol)
CCC[N]S(=O)(=O)c1cccc(Cl)c1: CCC[N-]S(=O)(=O)c1cccc(Cl)c1 | 317
CCC[N]S(=O)(=O)c1cccc(O)c1: CCC[N-]S(=O)(=O)c1cccc(O)c1 | 305
CCCNS(=O)(=O)c1cccc([O])c1: CCCNS(=O)(=O)c1cccc([O-])c1 | 285
CCC[N]S(=O)(=O)c1cccc(S(C)(=O)=O)c1: CCC[N-]S(=O)(=O)c1cccc(S(C)(=O)=O)c1 | 335
[CH2]S(=O)(=O)c1cccc(S(=O)(=O)NCCC)c1: [CH2-]S(=O)(=O)c1cccc(S(=O)(=O)NCCC)c1 | 260